Bond dissociation enthalpies (computed, gas phase, 298.15 K, ±2 kJ/mol)

CS(=O)(=O)Oc1ccc(C=O)cc1:

bond: radicals formed, bond dissociation enthalpy (kJ/mol)
- C-H: CS(=O)(=O)Oc1[c]cc(C=O)cc1 + [H], 480
- C-H: CS(=O)(=O)Oc1c[c]c(C=O)cc1 + [H], 476
- C-H: [CH2]S(=O)(=O)Oc1ccc(C=O)cc1 + [H], 438
- C-O: CS([O])(=O)=O + O=Cc1cc[c]cc1, 418
- C-C: CS(=O)(=O)Oc1cc[c]cc1 + [CH]=O, 415
- C-H: CS(=O)(=O)Oc1ccc([C]=O)cc1 + [H], 382
- C-S: [CH3] + O=Cc1ccc(O[S](=O)=O)cc1, 330
- O-S: C[S](=O)=O + [O]c1ccc(C=O)cc1, 246

N#CC1CCC(O)CC1:

- C-C: [C]#N + OC1CC[CH]CC1, 505
- O-H: N#CC1CCC([O])CC1 + [H], 447
- C-H: N#CC1[CH]CC(O)CC1 + [H], 422
- C-H: N#CC1C[CH]C(O)CC1 + [H], 420
- C-O: N#CC1CC[CH]CC1 + [OH], 402
- C-H: N#CC1CC[C](O)CC1 + [H], 396
- C-H: N#C[C]1CCC(O)CC1 + [H], 380